## Geometry and vibrations (calculated, isolated molecules, Å, at the energy minimum)

### O=C(N[C@H]1OC[C@H]2SC[C@H]2O1)N[C@]12CCCC[C@@H]1CCCN2, C15H25N3O3S

Harmonic vibrations (cm^-1): 6, 34, 41, 64, 78, 106, 122, 132, 160, 169, 197, 230, 243, 275, 300, 317, 331, 364, 378, 386, 419, 430, 437, 440, 474, 506, 514, 540, 548, 575, 587, 610, 620, 672, 682, 740, 752, 791, 795, 811, 824, 846, 853, 863, 870, 882, 893, 899, 916, 918, 951, 990, 996, 1012, 1019, 1025, 1029, 1049, 1052, 1060, 1085, 1091, 1108, 1118, 1120, 1151, 1159, 1161, 1174, 1178, 1204, 1205, 1206, 1228, 1229, 1236, 1257, 1271, 1283, 1293, 1317, 1322, 1328, 1330, 1338, 1349, 1366, 1375, 1376, 1381, 1385, 1391, 1393, 1395, 1397, 1403, 1438, 1446, 1485, 1486, 1486, 1490, 1495, 1496, 1501, 1504, 1514, 1522, 1600, 1766, 2985, 3007, 3015, 3016, 3017, 3021, 3031, 3033, 3037, 3054, 3064, 3074, 3081, 3081, 3082, 3088, 3089, 3096, 3102, 3103, 3146, 3158, 3467, 3511, 3623
Zero-point energy: 256.8 kcal/mol
Entropy at 298.15 K (vibrations below 60 cm^-1 counted as 60): 596.5 J/(mol K)
Rotational constants (GHz): 0.620, 0.128, 0.117

47
O=C(N[C@H]1OC[C@H]2SC[C@H]2O1)N[C@]12CCCC[C@@H]1CCCN2
H -1.5161 0.8439 -0.8923
H 1.1009 -0.1843 1.0264
H -4.7248 0.8790 0.5176
C -2.7321 0.8201 1.3077
H 0.4130 2.0824 3.1708
H 5.2255 -0.5062 -0.8578
H -4.6345 -1.4039 -0.5465
H -1.4093 3.7316 2.6187
H -3.5004 0.7707 -0.7196
N 1.2805 -0.3073 0.0363
C -2.5909 -1.8117 0.0285
H -4.3630 -1.4478 1.1867
H -2.2229 2.7530 0.5014
O 2.2799 -2.0140 -1.2168
C -1.5717 -1.3841 1.0796
C -1.5842 2.6563 2.5574
C 2.5015 -0.8824 -0.4044
H 5.8120 1.0830 -2.6250
C 0.3112 0.1291 -0.8215
C -3.7736 0.4009 0.2740
C 4.4568 -0.3836 -1.6255
O 3.2544 0.1031 -1.0577
C 4.8939 0.5245 -2.7766
N -0.4094 0.4862 2.1315
H 2.2427 -1.0430 -3.0553
C 2.7426 -1.8744 -2.5608
H 3.0297 -1.2309 0.4900
H 4.0870 1.1833 -3.0851
H -2.0046 2.3433 3.5182
H -2.2012 -1.5758 -0.9651
H -0.6143 -1.8770 0.9111
C -1.3694 0.1347 1.0758
H 2.4894 -2.8053 -3.0605
S 5.0746 -0.9154 -3.9050
C -3.9326 -1.1160 0.2369
H -0.7197 0.0520 2.9931
H -2.7179 -2.8940 0.0630
N -0.8290 0.6151 -0.1938
H 4.7289 -2.5501 -2.0816
H -3.5484 2.7771 1.6540
H -1.9239 -1.6796 2.0736
O 0.4145 0.1446 -2.0348
C -0.2624 1.9329 2.3289
C 4.2361 -1.6577 -2.4594
H 0.2274 2.3342 1.4409
C -2.5748 2.3294 1.4452
H -3.0714 0.4339 2.2780

### O=C(N[C@H]1OCCS1)[C@H]1CCc2cccnc21, C12H14N2O2S

Harmonic vibrations (cm^-1): 22, 40, 57, 59, 88, 114, 149, 205, 225, 248, 278, 315, 369, 418, 456, 474, 490, 533, 563, 570, 617, 641, 658, 707, 723, 742, 754, 775, 807, 847, 878, 887, 890, 955, 960, 970, 978, 992, 1002, 1029, 1052, 1066, 1072, 1097, 1116, 1131, 1173, 1180, 1183, 1217, 1232, 1240, 1251, 1269, 1271, 1292, 1301, 1308, 1332, 1342, 1359, 1379, 1410, 1461, 1486, 1490, 1498, 1507, 1514, 1559, 1627, 1642, 1748, 3011, 3024, 3036, 3077, 3078, 3101, 3128, 3141, 3143, 3153, 3182, 3187, 3212, 3465
Zero-point energy: 157.6 kcal/mol
Entropy at 298.15 K (vibrations below 60 cm^-1 counted as 60): 512.9 J/(mol K)
Rotational constants (GHz): 0.793, 0.263, 0.213

31
O=C(N[C@H]1OCCS1)[C@H]1CCc2cccnc21
C -0.1922 -1.5179 0.4033
H -2.5318 0.8031 3.3343
H -0.1866 -0.8791 -3.4972
H 0.6616 3.3484 -0.6958
H -0.2447 -1.1712 2.9756
H -1.0569 0.6718 4.2823
C 0.2406 2.8587 0.1718
C -0.4688 2.8984 2.4652
C -0.6035 0.9583 1.0797
H 0.3809 4.5875 1.4247
H 1.5773 -2.7473 -0.8989
C -1.4594 0.6021 3.2731
H 2.4482 -2.0826 -4.4716
H 0.0237 -2.3138 -4.5320
C -1.1911 -0.7661 2.6197
C 0.0801 3.5522 1.3641
C 0.4493 -1.7433 -3.7108
H -1.9597 -1.5019 2.8360
N -0.1001 1.5725 0.0131
C -0.8201 1.5678 2.3161
H 1.9187 -0.3833 -4.5659
O 0.5065 -2.6087 -2.5912
N 0.3577 -1.0983 -0.7693
S 2.5384 -0.9868 -2.3230
H -2.0383 -0.5413 0.6266
C 1.1888 -1.9686 -1.5456
C 1.8765 -1.2987 -3.9810
C -1.0576 -0.4844 1.1137
H 0.3256 -0.1051 -0.9742
O -0.0532 -2.6399 0.8533
H -0.6100 3.4173 3.4039

### O=C(N[C@H]1OCN[C@@H]2CCC[C@@H]21)C1CCC1, C12H20N2O2

Harmonic vibrations (cm^-1): 12, 25, 48, 57, 64, 120, 183, 199, 205, 231, 272, 301, 312, 366, 431, 465, 478, 494, 525, 557, 599, 644, 686, 720, 731, 784, 803, 814, 862, 871, 900, 914, 929, 941, 945, 955, 958, 986, 1024, 1031, 1037, 1051, 1068, 1087, 1097, 1122, 1131, 1171, 1194, 1200, 1205, 1211, 1220, 1222, 1248, 1250, 1259, 1263, 1279, 1283, 1288, 1302, 1315, 1330, 1348, 1355, 1362, 1368, 1383, 1407, 1418, 1435, 1480, 1491, 1495, 1496, 1500, 1516, 1516, 1527, 1546, 1740, 3018, 3029, 3033, 3040, 3043, 3046, 3057, 3064, 3067, 3072, 3075, 3106, 3109, 3114, 3121, 3121, 3135, 3144, 3530, 3637
Zero-point energy: 200.5 kcal/mol
Entropy at 298.15 K (vibrations below 60 cm^-1 counted as 60): 515.5 J/(mol K)
Rotational constants (GHz): 1.119, 0.274, 0.238

36
O=C(N[C@H]1OCN[C@@H]2CCC[C@@H]21)C1CCC1
N -0.9241 2.7560 -2.1149
C 0.0840 -4.2008 -0.0793
C 0.8956 3.5370 -0.5962
C -0.6114 1.7882 0.1865
H -2.8488 2.2611 -1.6152
H -1.5366 1.7953 0.7669
C 0.2691 -1.6192 0.0733
C -2.0063 1.8262 -2.1582
C 1.2172 3.2549 0.8679
C 0.6327 1.8555 1.0938
H 1.9563 -3.1484 1.4414
C -0.6147 0.5450 -0.6868
H 1.0074 4.5803 -0.8849
H -1.2197 3.8014 -0.3538
C 0.6640 -4.8928 1.1721
H 0.7091 3.9857 1.5006
H -0.8079 -4.6182 -0.5401
H 1.3537 1.0988 0.7756
H 0.8526 -4.0407 -0.8330
H -1.0714 -2.8671 1.2226
H -0.1144 -5.3942 1.7454
H 1.4993 -5.5741 1.0323
O 1.3638 -1.4434 -0.4368
O -1.7153 0.5365 -1.5816
H 0.3311 0.4805 -1.2314
C -0.5368 3.0382 -0.7356
H -2.3011 1.6308 -3.1858
C 0.9665 -3.4898 1.7388
H 0.3989 1.6578 2.1379
H 0.8150 -3.3139 2.8012
H 1.5507 2.9368 -1.2358
H 2.2813 3.3077 1.0901
H -0.1360 2.4126 -2.6486
H -1.6138 -0.9059 0.4352
N -0.7065 -0.6675 0.0743
C -0.0835 -2.9103 0.7622

### O=C(N[C@H]1OCN[C@H]2CNCC[C@H]12)[C@@H]1CCCNCC1, C14H26N4O2

Harmonic vibrations (cm^-1): 18, 35, 47, 55, 68, 102, 123, 174, 182, 197, 219, 254, 279, 292, 334, 344, 360, 367, 380, 395, 423, 435, 463, 466, 506, 541, 558, 568, 592, 641, 663, 689, 732, 759, 786, 800, 810, 826, 839, 874, 906, 908, 922, 942, 951, 955, 966, 990, 1012, 1042, 1044, 1047, 1058, 1086, 1094, 1104, 1121, 1126, 1148, 1158, 1165, 1174, 1182, 1196, 1200, 1220, 1222, 1229, 1256, 1264, 1266, 1281, 1296, 1299, 1320, 1325, 1329, 1336, 1350, 1371, 1372, 1374, 1378, 1384, 1388, 1397, 1401, 1411, 1418, 1427, 1430, 1431, 1482, 1483, 1484, 1489, 1495, 1495, 1500, 1500, 1505, 1506, 1512, 1516, 1530, 1748, 2938, 2938, 2952, 2967, 2990, 3004, 3022, 3033, 3034, 3037, 3044, 3063, 3070, 3074, 3078, 3084, 3090, 3094, 3095, 3102, 3110, 3137, 3546, 3547, 3555, 3574
Zero-point energy: 260.6 kcal/mol
Entropy at 298.15 K (vibrations below 60 cm^-1 counted as 60): 573.7 J/(mol K)
Rotational constants (GHz): 0.579, 0.177, 0.176

46
O=C(N[C@H]1OCN[C@H]2CNCC[C@H]12)[C@@H]1CCCNCC1
N -2.0229 3.7676 -0.2498
C -2.0635 -0.5570 -0.8084
H 1.2110 -2.6877 -0.6875
H -3.9344 1.1684 -1.3167
H -1.4563 2.2350 2.7353
H 4.5812 -2.4083 0.8824
H 3.5719 -3.4135 -0.1671
N 2.0405 -2.5500 1.8170
H 0.2806 -2.7802 2.8944
C -1.4245 2.2685 1.6439
C -1.9169 3.6381 1.2012
H 2.7806 -0.7312 1.0014
N 4.2720 -1.5711 -1.0047
C 3.3052 -1.5806 -2.0957
N -0.9174 -1.3042 -0.6389
H 3.0896 -2.6019 -2.4470
O -3.0629 -1.0831 -1.2614
C 2.5429 -1.7549 0.6882
H 5.1667 -1.9103 -1.3282
H -2.8870 3.8361 1.6830
H -4.0181 3.1217 -0.0267
C -3.2252 3.1281 -0.7864
C 1.4721 -1.6635 -0.3924
H -3.2739 1.1846 1.2898
H 2.2161 0.1043 -1.3601
C 2.0123 -0.9375 -1.6200
H -2.6086 1.7349 -2.3104
H -1.0717 -2.2838 -0.8289
H -1.2172 4.3945 1.5584
H 1.2656 -0.9462 -2.4149
C 0.2247 -0.9781 0.1659
C -2.2055 1.0826 1.0816
H 3.7168 -1.0202 -2.9341
C 0.6003 -2.5530 1.8820
C 3.8071 -2.3764 0.1154
H -1.8707 0.1837 1.5993
H 2.4108 -2.1751 2.6787
H -3.5969 3.7269 -1.6179
C -2.9861 1.7051 -1.2868
H -0.3758 2.1585 1.3546
O 0.0315 -1.2945 1.5470
H -2.0409 4.7494 -0.4819
H -0.9953 1.2796 -0.6713
H 0.3667 0.1001 0.1417
C -1.9959 0.9142 -0.4373
H 0.2014 -3.3195 1.2135

### O=C(N[C@H]1OCN[C@@H]2CNCC[C@H]21)[C@H]1CCCNCC1, C14H26N4O2

Harmonic vibrations (cm^-1): 14, 26, 42, 48, 65, 80, 126, 149, 178, 182, 227, 263, 273, 285, 302, 316, 342, 344, 358, 389, 411, 446, 454, 480, 524, 532, 550, 573, 599, 633, 684, 724, 742, 754, 760, 779, 799, 842, 854, 874, 886, 896, 915, 935, 952, 966, 969, 983, 1005, 1020, 1045, 1048, 1058, 1062, 1066, 1087, 1093, 1119, 1149, 1162, 1166, 1168, 1183, 1192, 1193, 1196, 1220, 1224, 1225, 1261, 1278, 1279, 1300, 1317, 1324, 1327, 1339, 1346, 1353, 1355, 1364, 1367, 1373, 1379, 1386, 1394, 1396, 1402, 1405, 1413, 1418, 1426, 1483, 1488, 1490, 1492, 1495, 1497, 1502, 1505, 1507, 1510, 1514, 1519, 1531, 1755, 2983, 3013, 3013, 3020, 3023, 3024, 3027, 3030, 3034, 3037, 3038, 3042, 3061, 3075, 3077, 3082, 3083, 3084, 3086, 3101, 3125, 3136, 3497, 3518, 3524, 3646
Zero-point energy: 260.3 kcal/mol
Entropy at 298.15 K (vibrations below 60 cm^-1 counted as 60): 580.3 J/(mol K)
Rotational constants (GHz): 0.783, 0.156, 0.143

46
O=C(N[C@H]1OCN[C@@H]2CNCC[C@H]21)[C@H]1CCCNCC1
H -0.5680 -3.8559 0.6755
N -0.0510 -1.6690 -3.3365
H 2.0643 -3.6433 -3.0870
H 0.7118 -0.2835 -0.3459
N -0.2373 -0.3721 -0.0310
H 0.1561 -5.2827 -1.6725
H -1.2711 -3.2258 -1.4612
O -1.6838 -0.6756 -1.8851
C 0.5277 -2.4038 -2.2141
H 0.4320 -4.1031 -3.5303
C -0.7038 -0.4679 -2.8938
C 0.1786 1.8975 2.7973
H -1.2389 4.2759 -0.2007
H 2.2561 -3.7258 -0.4054
O -1.8324 0.5320 1.3006
H -1.2308 -0.0053 -3.7227
C 0.1920 -3.3004 0.1234
C -0.5325 4.8085 1.7369
H 0.0696 2.4117 -0.6527
C 0.3391 1.5781 1.3085
C 1.0525 -3.7660 -2.6979
H 0.0598 0.2257 -2.5278
H 0.9147 3.2116 4.3155
H -1.9815 -1.4140 -0.0475
N -0.2789 4.3682 3.0990
H -0.7351 -2.2606 -3.7955
N 1.0511 -4.8112 -1.6756
H 1.3348 1.1567 1.1407
C -1.1358 -1.2674 -0.7142
H -0.8789 1.8093 3.0524
C -0.9400 3.7503 0.7093
H -1.1531 4.1046 3.5355
C 0.1962 2.7887 0.3654
H -1.3071 5.5743 1.7900
H 0.6068 -2.5653 0.8150
C 1.3015 -4.2540 -0.3522
H 0.6970 1.1233 3.3685
C -0.4658 -2.5962 -1.0694
C 0.6703 3.2746 3.2543
C -0.6883 0.5379 0.8880
H -1.8154 3.1949 1.0534
H 1.5949 3.5531 2.7413
H 1.3756 -1.8081 -1.8525
H 1.4347 -5.0685 0.3582
H 0.3737 5.3052 1.3758
H 1.1381 3.3431 0.3670

### O=C(N[C@H]1SC[C@H]2COCC[C@H]2[C@@H]1Br)[C@@H]1CCc2csc(F)c2N1, C16H20BrFN2O2S2

Harmonic vibrations (cm^-1): 11, 17, 25, 38, 47, 61, 92, 112, 136, 149, 166, 192, 202, 222, 222, 254, 269, 275, 294, 306, 348, 352, 375, 377, 420, 421, 447, 455, 464, 486, 499, 504, 542, 559, 570, 585, 608, 655, 662, 683, 706, 727, 739, 767, 782, 824, 827, 849, 871, 883, 895, 907, 918, 949, 960, 988, 1009, 1014, 1044, 1058, 1066, 1069, 1106, 1120, 1126, 1150, 1155, 1159, 1181, 1190, 1194, 1207, 1213, 1219, 1227, 1245, 1255, 1266, 1270, 1280, 1302, 1311, 1331, 1338, 1353, 1356, 1358, 1368, 1376, 1384, 1398, 1402, 1406, 1427, 1452, 1481, 1482, 1488, 1496, 1497, 1501, 1512, 1539, 1552, 1675, 1744, 2978, 2984, 3026, 3028, 3033, 3043, 3063, 3063, 3080, 3087, 3088, 3092, 3098, 3110, 3115, 3116, 3130, 3246, 3597, 3603
Zero-point energy: 221.0 kcal/mol
Entropy at 298.15 K (vibrations below 60 cm^-1 counted as 60): 653.7 J/(mol K)
Rotational constants (GHz): 0.275, 0.106, 0.097

44
O=C(N[C@H]1SC[C@H]2COCC[C@H]2[C@@H]1Br)[C@@H]1CCc2csc(F)c2N1
C -1.8366 -1.5857 0.4136
H 3.0769 -1.7151 0.0062
C 2.8494 -0.6464 -0.0301
H 2.4274 1.8417 -1.0659
H 4.1376 0.1592 -3.1387
C -4.1345 -0.0397 -0.7383
H -2.6188 -0.2777 2.8470
N -0.9448 -0.5617 0.5015
N -3.2378 -0.2524 2.0528
S 0.2489 0.8241 -1.3710
C -3.8914 1.1627 0.1288
H 4.1105 -0.3041 1.6842
H 3.6764 1.1610 0.8090
C 0.3029 -0.5881 -0.1992
H -3.2881 -0.1740 -1.4181
H -5.0180 0.1075 -1.3586
F -2.7270 2.3901 3.2994
Br 1.4114 -1.6514 2.2206
C -3.1770 2.2096 2.0514
C -3.1629 -1.3903 1.1556
S -3.5751 3.5486 1.0514
H 5.6347 -0.9624 -0.1636
H 2.2131 -1.0271 -2.0569
C 2.0235 1.0583 -1.7053
C 2.7686 -0.2540 -1.5179
O 5.0702 0.5831 -1.4048
H -4.2737 -2.1857 -0.4946
H 6.0270 0.6826 0.3679
H 0.3386 -1.5363 -0.7323
H -5.2358 -1.2610 0.6678
C -4.0378 2.4753 -0.2088
H 2.0896 1.3976 -2.7381
C 3.9659 0.1142 0.6866
C -3.3999 1.0013 1.4661
H 1.4884 0.5648 1.1561
C -4.2910 -1.2920 0.1247
H 4.5572 -1.2591 -2.1612
O -1.6297 -2.6040 -0.2200
C 1.5190 -0.4234 0.6979
H -3.2997 -2.2960 1.7455
H -4.3704 2.8784 -1.1506
C 4.1699 -0.2321 -2.1230
H -1.2181 0.2918 0.9611
C 5.2608 0.0679 -0.0985